Electron affinities of radicals, calculated (gas phase, 298.15 K, ±1.9 kJ/mol)

radical,anion,electron affinity (kJ/mol)
N#Cc1cscc1[NH],N#Cc1cscc1[NH-],195
[NH]C(=O)c1ccsc1,[NH-]C(=O)c1ccsc1,295